## Computed conformers of CC(=O)OC[C@H](O)Cc1ccccc1 (isolated molecules, atoms numbered as in the SMILES, hydrogens last, machine-learned potential, ±0.004 eV)

conformer: shape | ΔE (eV)
1: C1-C2-O4-C5 -176°; C2-O4-C5-C6 -89°; O4-C5-C6-O7 64°; C5-C6-O7-H21 15°; C5-C6-C8-C9 -63°; hydrogen bond O7-H···O3 2.01 Å | 0.000
2: C1-C2-O4-C5 -174°; C2-O4-C5-C6 -79°; O4-C5-C6-O7 83°; C5-C6-O7-H21 -27°; C5-C6-C8-C9 -62°; hydrogen bond O7-H···O3 1.88 Å | 0.009